Computed binding of pairs of molecules (isolated molecules, best geometry found, against the relaxed molecules far apart, machine-learned potential, ±0.1 kcal/mol):

pair	binding energy (kcal/mol)	closest contact
O[C@@H](S)C1CC1 with acetonitrile (CC#N)	6.8	H···N 2.01 Å
Sc1ccon1 with methane (C)	1.6	N···H 2.83 Å
OBC[C@@H]1CO1 with chlorobenzene (Clc1ccccc1)	3.8	H···C 2.67 Å
CP(C)CC#N with phenol (Oc1ccccc1)	8.5	N···H 2.07 Å

20
O[C@@H](S)C1CC1 and CC#N, binding energy 6.8 kcal/mol
O 0.01 -0.51 -1.10
C 0.65 0.23 -0.10
S -0.19 0.11 1.54
C 2.07 -0.24 0.01
C 2.40 -1.69 -0.19
C 2.82 -0.66 -1.21
H -0.83 -0.07 -1.30
H 0.62 1.30 -0.31
H 0.09 -1.18 1.73
H 2.63 0.28 0.78
H 3.15 -2.13 0.44
H 1.58 -2.34 -0.48
H 3.87 -0.41 -1.27
H 2.28 -0.66 -2.15
C -3.77 1.39 1.03
C -3.07 1.21 -0.23
N -2.49 1.07 -1.22
H -4.58 0.67 1.10
H -3.07 1.22 1.85
H -4.18 2.40 1.09

14
Sc1ccon1 and C, binding energy 1.6 kcal/mol
S 0.47 2.44 1.05
C 0.99 0.88 0.48
C 1.02 -0.32 1.24
C 1.48 -1.23 0.35
O 1.70 -0.66 -0.84
N 1.39 0.70 -0.75
H 0.68 3.06 -0.12
H 0.75 -0.46 2.27
H 1.68 -2.28 0.42
C -2.03 -0.43 -0.82
H -2.16 0.39 -0.12
H -1.20 -0.20 -1.48
H -1.83 -1.34 -0.28
H -2.94 -0.55 -1.41

25
OBC[C@@H]1CO1 and Clc1ccccc1, binding energy 3.8 kcal/mol
O 0.61 -1.96 -0.19
B -0.09 -1.58 0.90
C 0.69 -1.24 2.22
C 0.33 0.13 2.72
C 1.12 1.30 2.35
O 1.22 0.74 3.66
H 0.05 -2.07 -0.97
H -1.29 -1.49 0.84
H 1.77 -1.30 2.08
H 0.42 -1.97 3.00
H -0.72 0.29 2.96
H 1.99 1.16 1.72
H 0.65 2.28 2.31
Cl -2.21 1.72 0.28
C -1.27 1.02 -0.99
C 0.03 1.44 -1.19
C 0.78 0.86 -2.22
C 0.22 -0.12 -3.03
C -1.09 -0.52 -2.82
C -1.85 0.04 -1.80
H 0.46 2.20 -0.55
H 1.80 1.18 -2.38
H 0.80 -0.56 -3.83
H -1.54 -1.28 -3.46
H -2.87 -0.27 -1.62